Calculated bonds broken and formed (isolated molecules, 298.15 K, bond dissociation enthalpies in kcal/mol, ±0.6 kcal/mol)

C#Cc1c[nH]c2cc(N)ccc12 + N (ammonia) → NN (hydrazine) + C#Cc1c[nH]c2ccccc12; broken N-C in C#Cc1c[nH]c2cc(N)ccc12 103.4, N-H in N (ammonia) 107.2; formed N-N in NN (hydrazine) 65.4, C-H in C#Cc1c[nH]c2ccccc12 113.0; ΔH 210.6 - 178.4 = 32.2 kcal/mol